## Calculated tautomeric equilibria (isolated molecules, 298.15 K, from a machine-learned potential, ±0.02 eV)

tautomer A: tautomer B | ΔH (A to B) (eV) | ΔG (A to B) (eV) | B at equilibrium (%)
CC(C)=C1C=Cc2ccc(F)cc2N1: CC(C)c1ccc2ccc(F)cc2n1 | -0.638 | -0.598 | >99
CON1CCC=C1O: CON1CCCC1=O | -0.873 | -0.882 | >99
C#CCC1C(O)=NC1C(C)=O: C#CCC1C(=O)NC1C(C)=O | -0.679 | -0.689 | >99
C#CCC1C(=O)NC1C(=C)O: C#CCC1C(=O)NC1C(C)=O | -0.468 | -0.511 | >99
C#CCC1=C(O)NC1=C(C)O: C#CCC1C(=O)NC1C(C)=O | -1.725 | -1.749 | >99
C#CCC1C(O)=NC1=C(C)O: C#CCC1C(=O)NC1C(C)=O | -1.122 | -1.151 | >99
C#Cc1ccc2[nH]c(S(C)(=O)=O)nc2c1: C#Cc1ccc2nc(S(C)(=O)=O)[nH]c2c1 | -0.004 | -0.004 | 54
CSc1cc(S(C)(=O)=O)n[nH]1: CSc1cc(S(C)(=O)=O)[nH]n1 | -0.039 | -0.032 | 78
C=Cc1cccc(C(=O)OC=CO)c1: C=Cc1cccc(C(=O)OCC=O)c1 | -0.286 | -0.273 | >99
C=CCC=C1C=CCC(=S)C1: C=CCCc1cccc(S)c1 | -1.288 | -1.309 | >99
C=CCC=C1C=C(S)C=CC1: C=CCCc1cccc(S)c1 | -1.222 | -1.217 | >99
C=CCCC1=CC(=S)CC=C1: C=CCCc1cccc(S)c1 | -1.016 | -1.017 | >99
C=CCCC1=CC(=S)C=CC1: C=CCCc1cccc(S)c1 | -0.876 | -0.900 | >99
CN(C)C=C(O)NCS(C)(=O)=O: CN(C)CC(=O)NCS(C)(=O)=O | -1.067 | -1.052 | >99
CN(C)CC(O)=NCS(C)(=O)=O: CN(C)CC(=O)NCS(C)(=O)=O | -0.599 | -0.597 | >99